**Reaction energies (calculated, isolated molecules, 298.15 K, from a machine-learned potential, ±3 kJ/mol)**

reaction: type; heat of reaction (kJ/mol); ΔG (kJ/mol); log10 K
- CSc1cc(CN)[nH]n1 + OO (hydrogen peroxide) → CS(=O)c1cc(CN)[nH]n1 + O (water): oxidation of the sulfur atom with hydrogen peroxide; -205.3; -198.8; 34.8
- CSc1cc(CN)[nH]n1 + ClCl (chlorine) → CSc1n[nH]c(CN)c1Cl + Cl (hydrogen chloride): chlorination of the aromatic ring; -112.6; -111.0; 19.4
- CSc1cc(CN)[nH]n1 + C (methane) → CN (methylamine) + CSc1cc(C)[nH]n1: exchange of groups with methane; 21.4; 10.3; -1.8
- CSc1cc(CN)[nH]n1 + ClCl (chlorine) → CSc1cc(C(N)Cl)[nH]n1 + Cl (hydrogen chloride): chlorination of a saturated carbon; -138.9; -135.5; 23.7
- CSc1cc(Cl)[nH]n1 + ClCl (chlorine) → ClCSc1cc(Cl)[nH]n1 + Cl (hydrogen chloride): chlorination of a saturated carbon; -107.5; -104.1; 18.2
- CSc1cc(Cl)[nH]n1 + O[N+](=O)[O-] (nitric acid) → CSc1n[nH]c(Cl)c1[N+](=O)[O-] + O (water): nitration of the aromatic ring with nitric acid; -104.7; -96.8; 17.0
- CSc1cc(Cl)[nH]n1 + OO (hydrogen peroxide) → CS(=O)c1cc(Cl)[nH]n1 + O (water): oxidation of the sulfur atom with hydrogen peroxide; -200.6; -194.3; 34.0
- CSc1cc(Cl)[nH]n1 + ClCl (chlorine) → CSc1n[nH]c(Cl)c1Cl + Cl (hydrogen chloride): chlorination of the aromatic ring; -105.6; -104.0; 18.2